Electron affinities of radicals, calculated (isolated molecules, 298.15 K, ±0.02 eV)

radical                         anion                          electron affinity (eV)
CN(C)C1=N[N]C([N+](=O)[O-])=C1  CN(C)c1cc([N+](=O)[O-])[n-]n1  3.021